**Calculated electron affinities of radicals (isolated molecules, 298.15 K, ±0.6 kcal/mol)**

radical,anion,electron affinity (kcal/mol)
[O]N1CCC(c2ccccc2)CC1=O,O=C1CC(c2ccccc2)CCN1[O-],37.1
O=C1[CH]C(c2ccccc2)CCN1O,O=C1[CH-]C(c2ccccc2)CCN1O,46.6
O=C([CH]c1ccco1)N=CC1CO1,O=C([CH-]c1ccco1)N=CC1CO1,51.6